Computed bond dissociation enthalpies (gas phase, 298.15 K, some bonds left out, ±0.02 eV)

**C=CCCCCOO**

| bond | radicals formed | bond dissociation enthalpy (eV) |
| --- | --- | --- |
| O-O | C=CCCCC[O] + hydroxyl radical, [OH] | 1.886 |
| C-O | [CH2]CCCC=C + [O]O | 3.034 |
| C-C | allyl radical, [CH2]C=C + [CH2]CCOO | 3.216 |
| O-H | C=CCCCCO[O] + hydrogen atom, [H] | 3.673 |
| C-H | C=C[CH]CCCOO + hydrogen atom, [H] | 3.695 |
| C-C | [CH2]CC=C + [CH2]COO | 3.894 |
| C-H | C=CC[CH]CCOO + hydrogen atom, [H] | 4.307 |
| C-H | C=CCC[CH]COO + hydrogen atom, [H] | 4.320 |
| C-C | vinyl radical, [CH]=C + [CH2]CCCOO | 4.346 |
| C-H | C=[C]CCCCOO + hydrogen atom, [H] | 4.665 |
| C-H | [CH]=CCCCCOO + hydrogen atom, [H] | 4.818 |

**C=C=CS**

| bond | radicals formed | bond dissociation enthalpy (eV) |
| --- | --- | --- |
| C-S | [CH]=C=C + sulfanyl radical, [SH] | 2.772 |
| S-H | C=C=C[S] + hydrogen atom, [H] | 3.459 |
| C-H | [CH]=C=CS + hydrogen atom, [H] | 3.728 |
| C-H | C=C=[C]S + hydrogen atom, [H] | 3.804 |

**OCCO[SiH3]**

| bond | radicals formed | bond dissociation enthalpy (eV) |
| --- | --- | --- |
| C-C | [CH2]O + [CH2]O[SiH3] | 3.728 |
| Si-H | OCCO[SiH2] + hydrogen atom, [H] | 4.028 |
| C-H | O[CH]CO[SiH3] + hydrogen atom, [H] | 4.142 |
| C-H | OC[CH]O[SiH3] + hydrogen atom, [H] | 4.173 |
| C-O | hydroxyl radical, [OH] + [CH2]CO[SiH3] | 4.178 |
| C-O | [CH2]CO + [O][SiH3] | 4.250 |
| O-H | [O]CCO[SiH3] + hydrogen atom, [H] | 4.627 |
| O-Si | [O]CCO + [SiH3] | 4.887 |

**CSCC(=O)CC(C)=O**

| bond | radicals formed | bond dissociation enthalpy (eV) |
| --- | --- | --- |
| C-S | C[S] + [CH2]C(=O)CC(C)=O | 2.939 |
| C-S | methyl radical, [CH3] + CC(=O)CC(=O)C[S] | 3.246 |
| C-C | [CH2]C(=O)CSC + acetyl radical, C[C]=O | 3.339 |
| C-C | [CH2]SC + CC(=O)C[C]=O | 3.364 |
| C-C | CSC[C]=O + [CH2]C(C)=O | 3.400 |
| C-H | CS[CH]C(=O)CC(C)=O + hydrogen atom, [H] | 3.645 |
| C-C | CSCC(=O)C[C]=O + methyl radical, [CH3] | 3.697 |
| C-H | CSCC(=O)[CH]C(C)=O + hydrogen atom, [H] | 3.970 |
| C-H | [CH2]SCC(=O)CC(C)=O + hydrogen atom, [H] | 4.101 |
| C-H | [CH2]C(=O)CC(=O)CSC + hydrogen atom, [H] | 4.191 |

**CCCN=C=O**

| bond | radicals formed | bond dissociation enthalpy (eV) |
| --- | --- | --- |
| C-C | ethyl radical, [CH2]C + [CH2]N=C=O | 3.619 |
| C-C | methyl radical, [CH3] + [CH2]CN=C=O | 3.935 |
| C-N | [CH2]CC + [N]=C=O | 3.989 |
| C-H | CC[CH]N=C=O + hydrogen atom, [H] | 4.041 |
| C-H | C[CH]CN=C=O + hydrogen atom, [H] | 4.344 |
| C-H | [CH2]CCN=C=O + hydrogen atom, [H] | 4.413 |

**CSc1ncccc1S**

| bond | radicals formed | bond dissociation enthalpy (eV) |
| --- | --- | --- |
| C-S | methyl radical, [CH3] + [S]c1ncccc1S | 3.115 |
| S-H | CSc1ncccc1[S] + hydrogen atom, [H] | 3.468 |
| C-S | C[S] + Sc1[c]nccc1 | 3.690 |
| C-S | CSc1[c]cccn1 + sulfanyl radical, [SH] | 3.865 |
| C-H | [CH2]Sc1ncccc1S + hydrogen atom, [H] | 4.126 |
| C-H | CSc1n[c]ccc1S + hydrogen atom, [H] | 4.686 |
| C-H | CSc1ncc[c]c1S + hydrogen atom, [H] | 4.891 |
| C-H | CSc1nc[c]cc1S + hydrogen atom, [H] | 4.941 |

**N#CCNC(=O)NCN**

| bond | radicals formed | bond dissociation enthalpy (eV) |
| --- | --- | --- |
| C-N | [CH2]C#N + [NH]C(=O)NCN | 3.508 |
| C-H | N#C[CH]NC(=O)NCN + hydrogen atom, [H] | 3.646 |
| C-N | [CH2]NC(=O)NCC#N + amino radical, [NH2] | 3.658 |
| C-N | N#CCNC([NH])=O + [CH2]N | 3.883 |
| C-H | N#CCNC(=O)N[CH]N + hydrogen atom, [H] | 4.017 |
| C-N | N#CC[NH] + NCN[C]=O | 4.124 |
| C-N | N#CCN[C]=O + [NH]CN | 4.207 |
| N-H | N#CCNC(=O)NC[NH] + hydrogen atom, [H] | 4.457 |
| N-H | N#CC[N]C(=O)NCN + hydrogen atom, [H] | 4.465 |
| N-H | N#CCNC(=O)[N]CN + hydrogen atom, [H] | 4.528 |
| C-C | [C]#N + [CH2]NC(=O)NCN | 4.836 |

**C=C(C)C(=C)C1CO1**

| bond | radicals formed | bond dissociation enthalpy (eV) |
| --- | --- | --- |
| C-H | [CH2]C(=C)C(=C)C1CO1 + hydrogen atom, [H] | 3.912 |
| C-C | C=[C]C(=C)C1CO1 + methyl radical, [CH3] | 4.020 |
| C-H | C=C(C)C(=C)[C]1CO1 + hydrogen atom, [H] | 4.172 |
| C-C | C=[C]C(=C)C + [CH]1CO1 | 4.289 |
| C-H | C=C(C)C(=C)C1[CH]O1 + hydrogen atom, [H] | 4.511 |
| C-C | C=[C]C + C=[C]C1CO1 | 4.815 |
| C-H | [CH]=C(C)C(=C)C1CO1 + hydrogen atom, [H] | 4.835 |
| C-H | [CH]=C(C(=C)C)C1CO1 + hydrogen atom, [H] | 4.900 |